**Electron affinities of radicals (calculated, gas phase, 298.15 K, from a machine-learned potential, ±2 kJ/mol)**

{"radical": "CC(C)COC(=O)c1cccc([S])c1", "anion": "CC(C)COC(=O)c1cccc([S-])c1", "electron_affinity_kj_per_mol": 251}